Computed deprotonation enthalpies (gas phase, 298.15 K, machine-learned potential, ±0.02 eV)

CCCN(C=O)CCN

{"ion_formed": "CCCN(C=O)CC[NH-]", "atom": "N", "deprotonation_enthalpy_ev": 16.739}

CN(C)c1cccc(CCS)c1

{"ion_formed": "CN(C)c1cccc(CC[S-])c1", "atom": "S", "deprotonation_enthalpy_ev": 15.326}

CS(=O)(=O)C1=NOCC1

{"ion_formed": "[CH2-]S(=O)(=O)C1=NOCC1", "atom": "C", "deprotonation_enthalpy_ev": 15.503}

CC(C)(C)CC(=O)Nc1cccc(S)c1

{"ion_formed": "CC(C)(C)CC(=O)Nc1cccc([S-])c1", "atom": "S", "deprotonation_enthalpy_ev": 14.511}
{"ion_formed": "CC(C)(C)CC(=O)[N-]c1cccc(S)c1", "atom": "N", "deprotonation_enthalpy_ev": 14.888}
{"ion_formed": "CC(C)(C)[CH-]C(=O)Nc1cccc(S)c1", "atom": "C", "deprotonation_enthalpy_ev": 15.665}